# Bond lengths and angles, computed (isolated molecules, atoms numbered as in the SMILES, hydrogens last)

## aminomethylbenzene (NCc1ccccc1)

| bond | length (Å) |
| --- | --- |
| N1-C2 | 1.465 |
| C2-C3 | 1.508 |
| C3:C4 | 1.394 |
| C4:C5 | 1.390 |
| C5:C6 | 1.391 |
| C6:C7 | 1.391 |
| C7:C8 | 1.390 |
| C8:C3 | 1.394 |

| angle | value (degrees) |
| --- | --- |
| N1-C2-C3 | 114.8 |
| C2-C3-C4 | 120.7 |
| C2-C3-C8 | 120.6 |
| C4-C3-C8 | 118.6 |
| C3-C4-C5 | 120.8 |
| C4-C5-C6 | 120.1 |
| C5-C6-C7 | 119.7 |
| C6-C7-C8 | 120.0 |
| C7-C8-C3 | 120.9 |

## CCOc1cc(Sc2cnnc(C=O)c2CC)[nH]c1O

| bond | length (Å) |
| --- | --- |
| C1-C2 | 1.507 |
| C2-O3 | 1.423 |
| O3-C4 | 1.363 |
| C4:C5 | 1.416 |
| C5:C6 | 1.383 |
| C6-S7 | 1.727 |
| S7-C8 | 1.772 |
| C8:C9 | 1.397 |
| C9:N10 | 1.330 |
| N10:N11 | 1.324 |
| N11:C12 | 1.337 |
| C12-C13 | 1.491 |
| C13=O14 | 1.209 |
| C12:C15 | 1.404 |
| C15-C16 | 1.501 |
| C16-C17 | 1.530 |
| C6:N18 | 1.382 |
| N18:C19 | 1.355 |
| C19-O20 | 1.349 |
| C19:C4 | 1.376 |
| C15:C8 | 1.392 |

| angle | value (degrees) |
| --- | --- |
| C1-C2-O3 | 107.8 |
| C2-O3-C4 | 114.4 |
| O3-C4-C5 | 131.5 |
| O3-C4-C19 | 121.1 |
| C5-C4-C19 | 107.4 |
| C4-C5-C6 | 107.0 |
| C5-C6-S7 | 130.2 |
| C5-C6-N18 | 107.7 |
| S7-C6-N18 | 122.0 |
| C6-S7-C8 | 102.7 |
| S7-C8-C9 | 122.3 |
| S7-C8-C15 | 119.6 |
| C9-C8-C15 | 118.0 |
| C8-C9-N10 | 123.9 |

## CC[C@@H]1C[C@@H](N(C)CC(C)C)[C@H]2[C@H](C(=O)OC)CSC[C@@]12Br

| bond | length (Å) |
| --- | --- |
| C1-C2 | 1.522 |
| C2-C3 | 1.526 |
| C3-C4 | 1.545 |
| C4-C5 | 1.534 |
| C5-N6 | 1.460 |
| N6-C7 | 1.456 |
| N6-C8 | 1.463 |
| C8-C9 | 1.526 |
| C9-C10 | 1.523 |
| C9-C11 | 1.524 |
| C5-C12 | 1.540 |
| C12-C13 | 1.541 |
| C13-C14 | 1.518 |
| C14=O15 | 1.205 |
| C14-O16 | 1.341 |
| O16-C17 | 1.432 |
| C13-C18 | 1.526 |
| C18-S19 | 1.814 |
| S19-C20 | 1.824 |
| C20-C21 | 1.520 |
| C21-Br22 | 1.990 |
| C21-C3 | 1.547 |
| C21-C12 | 1.539 |

| angle | value (degrees) |
| --- | --- |
| C1-C2-C3 | 114.5 |
| C2-C3-C4 | 112.7 |
| C2-C3-C21 | 118.7 |
| C4-C3-C21 | 105.3 |
| C3-C4-C5 | 107.0 |
| C4-C5-N6 | 113.7 |
| C4-C5-C12 | 104.5 |
| N6-C5-C12 | 114.0 |
| C5-N6-C7 | 110.5 |
| C5-N6-C8 | 110.0 |
| C7-N6-C8 | 110.0 |
| N6-C8-C9 | 114.7 |
| C8-C9-C10 | 111.4 |
| C8-C9-C11 | 108.9 |